Calculated deprotonation enthalpies of NC1CCC([N+](=O)[O-])C1 (gas phase, 298.15 K, ±2 kJ/mol):

| ion formed | atom | deprotonation enthalpy (kJ/mol) |
| --- | --- | --- |
| NC1CC[C-]([N+](=O)[O-])C1 | C | 1482 |
| [NH-]C1CCC([N+](=O)[O-])C1 | N | 1601 |